Geometry, computed (isolated molecules, Å, at the energy minimum)

27
C8H13BBrNO3
C 0.8929 1.1016 -0.0906
C 0.1789 -2.6901 1.6557
C -0.6201 0.9047 -0.1233
N -0.7703 -0.4610 0.1532
C -0.2400 -3.1256 -2.0075
H 2.5158 2.4343 -0.5146
O -0.9616 2.2048 1.9875
H -3.0078 2.0002 -0.4045
H -0.4964 -3.8622 -2.7281
H 1.3037 -0.1105 -1.8256
H 0.7848 -3.0837 2.4654
C 1.3858 -0.1882 -0.7424
B -1.5224 1.8375 0.8075
H 2.4018 -0.4599 -0.4699
H 0.9858 3.2550 -0.2192
O -2.7868 2.2149 0.5085
H 1.2580 2.4288 -1.7567
Br -1.2927 1.3029 -2.0831
C 1.4413 2.3814 -0.6854
O 1.0187 -1.8195 0.9192
H -0.1744 -3.5156 1.0339
C 0.0612 -2.2826 -1.2006
H -1.5613 2.7340 2.5184
H -0.6735 -2.1512 2.0717
H -1.6695 -0.8768 -0.0273
H 1.1377 1.0704 0.9750
C 0.4101 -1.2438 -0.2172

Structure: C#C[C@@]1(OC)C[C@@H](C)[C@](Br)(B(O)O)N1

27
C8H13BBrNO3
B 1.6823 -1.2985 1.8879
C -0.9816 2.1745 0.3484
C -0.1018 0.3296 -1.1130
H 2.3826 -0.5564 -2.2211
H 1.4926 0.4610 2.6192
H -2.6304 0.6682 -2.0079
C -0.9808 0.7188 0.0939
C 1.1459 -0.2951 -0.4902
O -2.3045 0.2332 0.0003
C -3.0781 0.8318 -1.0250
Br -0.3348 -2.7135 0.2615
N -0.3513 0.0273 1.2089
H -0.9546 4.4113 0.7178
H 1.7855 0.5131 -0.1181
O 2.3283 -2.4809 1.9507
C -0.9677 3.3645 0.5392
C 0.5784 -0.9455 0.7820
H -4.0491 0.3492 -0.9920
H -0.6387 -0.4295 -1.6832
H 1.3445 -1.9434 -1.8722
O 2.0403 -0.3181 2.7524
H 1.9254 -3.1294 1.3655
H -3.1945 1.9036 -0.8570
H 0.1239 1.1749 -1.7578
C 1.9603 -1.1670 -1.4237
H 2.7855 -1.6446 -0.8956
H -1.0076 -0.2391 1.9290

Structure: C#C[C@@]1(OC)C[C@H](C)[C@@](Br)(B(O)O)N1

27
C8H13BBrNO3
C -1.1013 1.2119 -1.9385
O -0.9374 -1.1030 -1.4489
O -0.4005 -0.5234 3.0022
H -1.4166 1.0932 0.5288
H 2.3618 -2.0628 -0.0666
H -2.5540 -2.2948 -1.5632
C -1.6313 2.0664 -2.6026
C 1.5909 -0.0692 0.1679
C -2.3310 -1.2765 -1.2623
H 0.6727 -2.0223 0.4256
H 1.3489 -0.6504 -1.9435
B 0.5065 0.3822 2.5626
N -0.6616 0.4580 0.3181
H -2.9010 -0.5803 -1.8803
H 1.9507 -1.6684 1.6013
O 1.3678 0.9100 3.4578
H -2.0875 2.8228 -3.1923
H -2.6073 -1.1424 -0.2145
Br 1.0860 2.6995 0.8541
C 1.0702 0.1442 -1.2567
C 1.6406 -1.5442 0.5639
H 2.5752 0.3742 0.2984
H 1.4164 1.0986 -1.6454
H -0.9329 -0.8438 2.2693
C 0.5553 0.7086 0.9942
C -0.4572 0.1810 -1.1072
H 1.8768 1.6310 3.0778

Structure: C#C[C@@]1(OC)C[C@H](C)[C@](Br)(B(O)O)N1

24
C11H10N2O
C 0.5769 1.7020 -0.8169
C 1.9198 -0.9283 -1.6009
H 0.4821 1.7433 -2.8949
H -0.1287 -0.9085 -1.9315
H -0.6111 -3.3175 1.7525
C -1.6499 0.1159 0.5220
C -0.8893 -2.3311 1.4048
H -3.6080 -0.7585 0.6098
H -2.0033 1.0739 0.1648
C 0.7233 0.9907 0.4990
N 2.8329 -1.3537 -1.0333
N -2.1912 -2.1265 1.2005
H 1.7186 0.5377 0.5744
C -2.5487 -0.9128 0.7685
C 0.5946 1.1212 -2.0178
H 0.4569 2.7757 -0.7580
O 0.4211 3.1369 1.5738
C 0.0907 -1.3664 1.1890
C 0.7514 -0.3605 -2.2760
H 0.8542 -0.5499 -3.3424
H 1.1335 -1.6038 1.3495
C -0.2907 -0.1113 0.7294
C 0.6228 1.9541 1.6730
H 0.7423 1.4773 2.6608

Structure: N#CC/C=C\[C@@H](C=O)c1ccncc1